Distorted molecules: calculated positions (Å) and forces (kcal/mol/Å, ±0.2); atoms in the order of the SMILES, hydrogens last

**COCOCSC**

Energy above the relaxed shape: 29.7 kcal/mol

Positions:
C1 -1.078 1.409 -2.331
O2 0.057 0.661 -2.046
C3 -0.083 -0.348 -1.156
O4 -0.525 -0.087 0.107
C5 0.400 0.628 0.808
S6 1.806 -0.442 1.422
C7 0.864 -1.449 2.522
H8 -1.828 0.727 -2.823
H9 -0.889 2.150 -2.908
H10 -1.623 1.729 -1.325
H11 -0.843 -1.073 -1.640
H12 0.770 -1.018 -1.138
H13 0.867 1.423 0.253
H14 -0.026 0.998 1.715
H15 1.564 -2.249 3.062
H16 -0.002 -2.000 2.002
H17 0.461 -0.880 3.395

Forces:
C1 -97.2 -125.9 127.3
O2 46.6 37.5 -1.9
C3 -52.8 -98.3 -57.5
O4 -24.2 13.3 2.7
C5 41.7 -12.3 34.3
S6 0.8 14.0 -14.6
C7 -13.2 -55.0 44.3
H8 10.8 13.6 5.2
H9 36.7 111.7 -81.5
H10 27.2 -5.7 -46.9
H11 7.7 22.1 24.6
H12 21.7 18.9 1.1
H13 2.6 7.4 -7.7
H14 -13.4 8.2 7.9
H15 -30.6 36.6 -35.6
H16 32.6 18.6 17.6
H17 2.9 -4.4 -19.1

**O=C(O)c1cccc(-c2ccc(Cl)cc2)c1**

Energy above the relaxed shape: 58.3 kcal/mol

Positions:
O1 2.154 -0.213 3.373
C2 1.934 0.947 2.974
O3 2.563 1.894 3.591
C4 1.246 1.200 1.753
C5 1.113 2.546 1.205
C6 0.407 2.866 0.157
C7 -0.119 1.723 -0.589
C8 -0.023 0.367 -0.124
C9 -0.575 -0.687 -0.878
C10 -0.025 -1.849 -0.972
C11 -0.543 -3.016 -1.637
C12 -1.846 -2.745 -2.306
Cl13 -2.590 -4.055 -3.246
C14 -2.466 -1.535 -2.194
C15 -1.897 -0.530 -1.494
C16 0.714 0.247 1.005
H17 2.959 1.656 4.339
H18 1.627 3.333 1.883
H19 0.273 3.821 -0.255
H20 -0.707 1.913 -1.543
H21 1.011 -2.029 -0.516
H22 -0.051 -4.000 -1.770
H23 -3.454 -1.436 -2.732
H24 -2.420 0.399 -1.471
H25 0.861 -0.797 1.421

Forces:
O1 -27.7 27.6 -13.8
C2 52.9 -117.0 35.0
O3 -57.6 115.8 -106.1
C4 -8.4 117.2 -39.4
C5 78.2 10.3 148.5
C6 -48.4 -72.6 -90.1
C7 -27.7 8.3 -9.5
C8 10.9 120.4 -31.3
C9 -123.6 62.3 -28.8
C10 105.6 -165.5 -1.3
C11 -70.2 46.1 -35.7
C12 79.1 -70.0 24.5
Cl13 8.5 18.5 12.5
C14 -52.0 -7.6 -34.7
C15 46.6 18.0 20.3
C16 3.6 -134.2 41.7
H17 54.6 -51.6 105.7
H18 -23.1 -25.2 -33.2
H19 -0.4 27.0 -4.9
H20 20.9 -4.2 29.5
H21 -35.5 10.3 -12.4
H22 -6.7 23.7 7.7
H23 28.0 3.7 19.2
H24 -1.6 12.0 7.8
H25 -6.2 26.8 -11.5

**O=C1NC(=O)[C@H](CF)[C@H]1F**

Energy above the relaxed shape: 84.8 kcal/mol

Positions:
O1 1.636 -2.438 1.216
C2 0.771 -1.535 0.712
N3 -0.466 -1.312 1.039
C4 -1.200 -0.138 0.600
O5 -2.356 -0.012 0.743
C6 -0.188 0.609 0.058
C7 -0.437 1.344 -1.027
F8 -0.750 0.372 -2.158
C9 1.236 -0.307 -0.052
F10 2.506 0.232 0.305
H11 -1.031 -2.042 1.477
H12 0.197 1.540 0.856
H13 -1.394 1.877 -0.982
H14 0.278 2.052 -1.541
H15 1.264 -0.498 -1.007

Forces:
O1 -110.8 90.9 -63.9
C2 179.9 -58.1 66.5
N3 -107.0 -36.9 29.8
C4 19.7 -105.5 47.1
O5 -45.1 13.2 2.4
C6 209.5 80.2 114.0
C7 -61.1 76.3 -201.9
F8 12.7 23.4 32.1
C9 -30.5 35.0 96.1
F10 -60.8 -12.9 -0.8
H11 8.8 3.8 -0.3
H12 -28.3 -59.1 -34.5
H13 4.5 0.4 6.1
H14 -5.6 -24.7 28.6
H15 14.0 -26.0 -121.2

**C=C(C)[C@H](Nc1ccc(C)cc1)C(=O)O**

Energy above the relaxed shape: 15.2 kcal/mol

Positions:
C1 -2.035 -2.025 0.099
C2 -0.723 -2.338 0.064
C3 -0.068 -3.319 0.934
C4 0.140 -1.558 -0.961
N5 -0.340 -0.274 -1.347
C6 -0.071 0.829 -0.582
C7 -0.202 2.059 -1.058
C8 0.061 3.193 -0.252
C9 0.475 3.086 1.061
C10 0.739 4.344 1.875
C11 0.568 1.857 1.556
C12 0.369 0.708 0.760
C13 0.243 -2.372 -2.240
O14 -0.037 -1.969 -3.347
O15 0.735 -3.659 -2.011
H16 -2.667 -2.492 0.845
H17 -2.507 -1.283 -0.503
H18 0.420 -4.106 0.343
H19 -0.805 -3.775 1.603
H20 0.733 -2.824 1.514
H21 1.150 -1.550 -0.573
H22 -0.347 -0.074 -2.321
H23 -0.534 2.209 -2.108
H24 -0.055 4.177 -0.717
H25 1.697 4.781 1.571
H26 0.845 4.085 2.951
H27 -0.034 5.070 1.754
H28 0.939 1.673 2.620
H29 0.424 -0.310 1.250
H30 0.782 -4.104 -2.912

Forces:
C1 15.7 -18.1 21.7
C2 -32.1 38.5 -29.1
C3 13.8 -11.0 9.1
C4 -5.4 -27.0 -10.3
N5 -7.0 -3.9 9.2
C6 23.4 -58.6 65.2
C7 -11.9 95.5 -36.5
C8 -8.4 -3.3 -38.3
C9 -12.3 73.7 -12.0
C10 24.0 -27.4 11.8
C11 30.8 -94.5 51.4
C12 -10.7 -18.8 19.4
C13 7.8 -26.8 -18.2
O14 5.7 -10.7 20.9
O15 -10.6 17.6 -39.4
H16 -0.1 -3.4 -1.3
H17 2.6 8.9 -10.4
H18 -3.8 3.8 4.5
H19 7.1 2.2 -0.8
H20 -7.8 -6.0 -0.9
H21 12.3 6.6 6.5
H22 0.0 -8.1 -16.1
H23 5.9 -0.6 18.9
H24 0.9 -7.1 5.1
H25 -5.3 1.5 0.5
H26 -4.5 4.8 -14.7
H27 -11.7 10.9 -1.6
H28 -16.1 8.6 -34.4
H29 0.9 31.9 -15.6
H30 -3.5 21.0 35.3

**COCOC(=O)OCC(N)=O**

Energy above the relaxed shape: 218.8 kcal/mol

Positions:
C1 3.013 -0.707 0.158
O2 2.144 -0.828 -0.971
C3 1.945 0.426 -1.527
O4 0.734 0.981 -0.538
C5 -0.401 0.748 -0.762
O6 -0.726 -0.270 -1.540
O7 -1.190 1.401 0.422
C8 -2.307 0.978 0.523
C9 -2.740 -0.171 1.533
N10 -1.811 -1.289 0.890
O11 -3.501 -0.110 2.274
H12 3.444 -1.569 0.672
H13 2.559 -0.185 1.006
H14 3.992 -0.065 -0.010
H15 1.283 0.076 -2.272
H16 2.734 1.091 -1.682
H17 -2.834 2.030 1.050
H18 -2.647 0.933 -0.590
H19 -2.484 -2.280 1.379
H20 -1.357 -1.327 0.098

Forces:
C1 60.5 44.4 37.9
O2 57.5 27.3 21.7
C3 -110.9 -103.6 38.7
O4 212.3 98.6 18.5
C5 -136.3 -156.6 -24.6
O6 -20.3 116.6 61.6
O7 322.1 27.2 -87.4
C8 -314.0 46.6 27.5
C9 342.5 -2.8 -389.2
N10 -199.0 -77.6 274.8
O11 -252.4 -17.7 267.9
H12 -16.9 -20.0 -27.1
H13 -14.2 2.9 -10.1
H14 -44.1 -24.1 -11.1
H15 -5.2 23.4 -43.4
H16 20.0 29.3 11.8
H17 -0.1 -61.2 -29.4
H18 -30.7 -24.6 48.6
H19 79.3 74.0 -59.6
H20 49.8 -2.1 -127.0

**O=C(/C=C(\O)Cl)CC1CC1**

Energy above the relaxed shape: 192.0 kcal/mol

Positions:
O1 -0.844 -1.007 -1.020
C2 -0.883 0.061 -0.170
C3 -1.923 1.097 -0.469
C4 -3.058 1.164 -0.989
O5 -2.890 0.406 -2.104
Cl6 -3.925 2.482 -1.153
C7 0.020 0.063 0.779
C8 1.089 -1.036 0.711
C9 2.737 -0.815 1.268
C10 2.219 -0.623 -0.055
H11 -1.867 1.968 0.403
H12 -2.293 -0.445 -1.922
H13 -0.519 -0.108 1.822
H14 0.798 1.102 0.810
H15 0.938 -1.999 0.704
H16 2.913 -1.790 1.545
H17 2.628 0.238 1.914
H18 2.591 -1.644 -0.978
H19 2.474 0.133 -0.819

Forces:
O1 -21.7 91.0 64.8
C2 -142.6 -89.9 -259.1
C3 169.2 77.5 278.3
C4 20.8 -73.9 -140.4
O5 -59.4 -86.2 -51.4
Cl6 -70.1 63.9 -0.4
C7 167.1 31.9 209.9
C8 31.5 137.4 2.2
C9 -89.7 116.7 37.4
C10 76.8 -94.0 -164.4
H11 9.2 -46.8 -39.4
H12 -21.4 49.6 1.3
H13 19.0 25.9 -39.8
H14 -66.7 -55.6 4.0
H15 -36.7 -106.3 -1.6
H16 29.8 -31.2 31.0
H17 24.8 -78.4 -26.3
H18 -18.6 57.3 64.0
H19 -21.4 11.0 29.7